Bond lengths and angles, computed (gas phase, atoms numbered as in the SMILES, hydrogens last):

**c1nc2c(c3cnnnc13)CCCC2**

bond: length (Å)
C1:N2: 1.308
N2:C3: 1.368
C3:C4: 1.381
C4:C5: 1.416
C5:C6: 1.414
C6:N7: 1.310
N7:N8: 1.371
N8:N9: 1.286
N9:C10: 1.366
C4-C11: 1.508
C11-C12: 1.524
C12-C13: 1.522
C13-C14: 1.522
C10:C1: 1.415
C14-C3: 1.503
C10:C5: 1.392

angle: value (degrees)
N2-C1-C10: 122.1
C1-N2-C3: 119.3
N2-C3-C4: 123.5
N2-C3-C14: 114.5
C4-C3-C14: 121.9
C3-C4-C5: 116.8
C3-C4-C11: 122.3
C5-C4-C11: 120.9
C4-C5-C6: 126.8
C4-C5-C10: 119.6
C6-C5-C10: 113.6
C5-C6-N7: 122.8
C6-N7-N8: 119.8
N7-N8-N9: 121.4

**C=CCS(=O)(=O)NCC=O**

bond: length (Å)
C1=C2: 1.332
C2-C3: 1.493
C3-S4: 1.777
S4=O5: 1.431
S4=O6: 1.427
S4-N7: 1.636
N7-C8: 1.447
C8-C9: 1.503
C9=O10: 1.206

angle: value (degrees)
C1-C2-C3: 123.1
C2-C3-S4: 111.9
C3-S4-O5: 107.0
C3-S4-O6: 107.7
C3-S4-N7: 103.3
O5-S4-O6: 121.4
O5-S4-N7: 109.3
O6-S4-N7: 106.6
S4-N7-C8: 120.4
N7-C8-C9: 109.9
C8-C9-O10: 123.3

**C[C@H](/C=N/O)[C@@H](C)n1c(N)nnc1Br**

bond: length (Å)
C1-C2: 1.527
C2-C3: 1.495
C3=N4: 1.272
N4-O5: 1.402
C2-C6: 1.540
C6-C7: 1.521
C6-N8: 1.462
N8:C9: 1.368
C9-N10: 1.388
C9:N11: 1.306
N11:N12: 1.389
N12:C13: 1.295
C13-Br14: 1.858
C13:N8: 1.373

angle: value (degrees)
C1-C2-C3: 109.9
C1-C2-C6: 111.5
C3-C2-C6: 108.7
C2-C3-N4: 119.9
C3-N4-O5: 110.6
C2-C6-C7: 113.2
C2-C6-N8: 110.7
C7-C6-N8: 111.4
C6-N8-C9: 129.1
C6-N8-C13: 127.9
C9-N8-C13: 102.4
N8-C9-N10: 123.3
N8-C9-N11: 111.6
N10-C9-N11: 124.9

**C[C@H](/C=N\O)[C@@H](C)n1c(N)nnc1Br**

bond: length (Å)
C1-C2: 1.526
C2-C3: 1.500
C3=N4: 1.276
N4-O5: 1.404
C2-C6: 1.540
C6-C7: 1.521
C6-N8: 1.462
N8:C9: 1.368
C9-N10: 1.386
C9:N11: 1.306
N11:N12: 1.390
N12:C13: 1.295
C13-Br14: 1.858
C13:N8: 1.374

angle: value (degrees)
C1-C2-C3: 109.4
C1-C2-C6: 111.2
C3-C2-C6: 108.7
C2-C3-N4: 128.1
C3-N4-O5: 111.8
C2-C6-C7: 113.9
C2-C6-N8: 110.5
C7-C6-N8: 111.1
C6-N8-C9: 129.2
C6-N8-C13: 128.1
C9-N8-C13: 102.4
N8-C9-N10: 123.5
N8-C9-N11: 111.6
N10-C9-N11: 124.7

**C[C@@H](/C=N\O)[C@@H](C)n1c(N)nnc1Br**

bond: length (Å)
C1-C2: 1.530
C2-C3: 1.499
C3=N4: 1.275
N4-O5: 1.413
C2-C6: 1.536
C6-C7: 1.522
C6-N8: 1.464
N8:C9: 1.371
C9-N10: 1.389
C9:N11: 1.306
N11:N12: 1.390
N12:C13: 1.295
C13-Br14: 1.859
C13:N8: 1.373

angle: value (degrees)
C1-C2-C3: 108.6
C1-C2-C6: 110.7
C3-C2-C6: 109.9
C2-C3-N4: 128.4
C3-N4-O5: 111.8
C2-C6-C7: 113.1
C2-C6-N8: 111.7
C7-C6-N8: 109.6
C6-N8-C9: 129.2
C6-N8-C13: 127.3
C9-N8-C13: 102.5
N8-C9-N10: 123.0
N8-C9-N11: 111.4
N10-C9-N11: 125.6

**CC(=O)N(COC(=O)[C@]12CC[C@H](C(F)F)[C@H]1CN[C@H]2S)C(=O)O**

bond: length (Å)
C1-C2: 1.501
C2=O3: 1.225
C2-N4: 1.384
N4-C5: 1.435
C5-O6: 1.435
O6-C7: 1.342
C7=O8: 1.207
C7-C9: 1.512
C9-C10: 1.543
C10-C11: 1.533
C11-C12: 1.529
C12-C13: 1.510
C13-F14: 1.358
C13-F15: 1.365
C12-C16: 1.529
C16-C17: 1.545
C17-N18: 1.465
N18-C19: 1.449
C19-S20: 1.800
N4-C21: 1.440
C21=O22: 1.196
C21-O23: 1.314
C16-C9: 1.562
C19-C9: 1.549

angle: value (degrees)
C1-C2-O3: 120.7
C1-C2-N4: 117.6
O3-C2-N4: 121.7
C2-N4-C5: 120.6
C2-N4-C21: 123.8
C5-N4-C21: 115.3
N4-C5-O6: 107.3
C5-O6-C7: 114.0
O6-C7-O8: 122.7
O6-C7-C9: 113.1
O8-C7-C9: 124.1
C7-C9-C10: 115.1
C7-C9-C16: 112.0
C7-C9-C19: 107.3